Geometry (computed, isolated molecules, Å, at the energy minimum):

18
C5H8N2O3
H 2.518 -1.157 0.441
H -2.990 0.817 -2.137
H 0.632 -2.224 -0.837
N 2.042 0.398 2.464
C -2.510 0.913 -1.166
C 1.516 -0.751 0.406
O 3.162 -0.089 2.476
H -1.387 -1.140 -0.146
C 1.134 0.067 1.377
H -2.556 1.959 -0.873
O 1.597 1.161 3.313
N -0.703 -0.640 -0.683
H 1.094 -0.742 -1.664
O -0.265 1.179 -1.945
C -1.062 0.520 -1.307
H 0.181 0.558 1.471
C 0.648 -1.137 -0.750
H -3.050 0.308 -0.441

Structure: CC(=O)NC/C=C/[N+](=O)[O-]